## Bond strengths, computed (isolated molecules, 298.15 K, ±2 kJ/mol)

### 3-cyanomethylpyridine, N#CCc1cccnc1

bond: radicals formed | bond dissociation enthalpy (kJ/mol)
C-H: N#CCc1c[c]cnc1 + hydrogen atom, [H] | 474.8
C-H: N#CCc1[c]ccnc1 + hydrogen atom, [H] | 473.5
C-H: N#CCc1cc[c]nc1 + hydrogen atom, [H] | 452.3
C-C: [C]#N + [CH2]c1cccnc1 | 448.7
C-H: N#CCc1[c]nccc1 + hydrogen atom, [H] | 446.1
C-C: [CH2]C#N + [c]1cccnc1 | 398.4
C-H: N#C[CH]c1cccnc1 + hydrogen atom, [H] | 345.9

### N#CCc1cccnc1C(F)F

C-H: N#CCc1c[c]cnc1C(F)F + hydrogen atom, [H] | 476.7
C-H: N#CCc1[c]ccnc1C(F)F + hydrogen atom, [H] | 476.3
C-H: N#CCc1cc[c]nc1C(F)F + hydrogen atom, [H] | 456.3
C-F: N#CCc1cccnc1[CH]F + fluorine atom, [F] | 455.8
C-C: [C]#N + [CH2]c1cccnc1C(F)F | 452.0
C-C: N#CCc1[c]nccc1 + F[CH]F | 422.3
C-H: N#CCc1cccnc1[C](F)F + hydrogen atom, [H] | 406.4
C-C: [CH2]C#N + FC(F)c1[c]cccn1 | 404.0
C-H: N#C[CH]c1cccnc1C(F)F + hydrogen atom, [H] | 352.0

### N#CCc1ncccc1-c1ccccc1

C-C: N#CCc1[c]cccn1 + phenyl radical, [c]1ccccc1 | 492.3
C-H: N#CCc1nc[c]cc1-c1ccccc1 + hydrogen atom, [H] | 475.1
C-H: N#CCc1ncccc1-c1c[c]ccc1 + hydrogen atom, [H] | 473.0
C-H: N#CCc1ncccc1-c1cc[c]cc1 + hydrogen atom, [H] | 473.0
C-H: N#CCc1ncccc1-c1[c]cccc1 + hydrogen atom, [H] | 472.2
C-H: N#CCc1ncc[c]c1-c1ccccc1 + hydrogen atom, [H] | 471.6
C-C: [C]#N + [CH2]c1ncccc1-c1ccccc1 | 455.4
C-H: N#CCc1n[c]ccc1-c1ccccc1 + hydrogen atom, [H] | 451.8
C-C: [CH2]C#N + [c]1ncccc1-c1ccccc1 | 377.3
C-H: N#C[CH]c1ncccc1-c1ccccc1 + hydrogen atom, [H] | 356.9

### 2-(4-cyanophenyl)pyridine, N#Cc1ccc(-c2ccccn2)cc1

C-C: [C]#N + [c]1ccc(-c2ccccn2)cc1 | 561.3
C-H: N#Cc1c[c]c(-c2ccccn2)cc1 + hydrogen atom, [H] | 480.6
C-C: N#Cc1cc[c]cc1 + [c]1ccccn1 | 480.4
C-H: N#Cc1[c]cc(-c2ccccn2)cc1 + hydrogen atom, [H] | 478.5
C-H: N#Cc1ccc(-c2cc[c]cn2)cc1 + hydrogen atom, [H] | 476.5
C-H: N#Cc1ccc(-c2c[c]ccn2)cc1 + hydrogen atom, [H] | 469.8
C-H: N#Cc1ccc(-c2[c]cccn2)cc1 + hydrogen atom, [H] | 467.2
C-H: N#Cc1ccc(-c2ccc[c]n2)cc1 + hydrogen atom, [H] | 449.0

### 3-(4-cyanophenyl)pyridine, N#Cc1ccc(-c2cccnc2)cc1

C-C: [C]#N + [c]1ccc(-c2cccnc2)cc1 | 559.8
C-C: N#Cc1cc[c]cc1 + [c]1cccnc1 | 495.9
C-H: N#Cc1[c]cc(-c2cccnc2)cc1 + hydrogen atom, [H] | 479.4
C-H: N#Cc1ccc(-c2c[c]cnc2)cc1 + hydrogen atom, [H] | 474.2
C-H: N#Cc1c[c]c(-c2cccnc2)cc1 + hydrogen atom, [H] | 474.1
C-H: N#Cc1ccc(-c2[c]ccnc2)cc1 + hydrogen atom, [H] | 468.9
C-H: N#Cc1ccc(-c2cc[c]nc2)cc1 + hydrogen atom, [H] | 451.3
C-H: N#Cc1ccc(-c2[c]nccc2)cc1 + hydrogen atom, [H] | 445.8

### N#Cc1ccc(-c2cccnc2C(F)(F)F)cc1

C-C: [C]#N + FC(F)(F)c1ncccc1-c1cc[c]cc1 | 558.3
C-F: N#Cc1ccc(-c2cccnc2[C](F)F)cc1 + fluorine atom, [F] | 494.1
C-C: N#Cc1cc[c]cc1 + FC(F)(F)c1[c]cccn1 | 483.1
C-H: N#Cc1[c]cc(-c2cccnc2C(F)(F)F)cc1 + hydrogen atom, [H] | 478.5
C-H: N#Cc1ccc(-c2c[c]cnc2C(F)(F)F)cc1 + hydrogen atom, [H] | 476.0
C-H: N#Cc1c[c]c(-c2cccnc2C(F)(F)F)cc1 + hydrogen atom, [H] | 475.6
C-H: N#Cc1ccc(-c2[c]ccnc2C(F)(F)F)cc1 + hydrogen atom, [H] | 474.3
C-H: N#Cc1ccc(-c2cc[c]nc2C(F)(F)F)cc1 + hydrogen atom, [H] | 454.0
C-C: N#Cc1ccc(-c2[c]nccc2)cc1 + F[C](F)F | 414.8